Tautomers, calculated (gas phase, 298.15 K, ±0.4 to 0.8 kcal/mol)

tautomer A: tautomer B, ΔH (A to B) (kcal/mol), ΔG (A to B) (kcal/mol), B at equilibrium (%)
O=CCC(O)=CC=C(O)O: O=C(O)CCC(=O)C=CO, -32.0, -32.0, >99
O=C(O)CC=C(O)C=CO: O=C(O)CCC(=O)C=CO, -16.1, -16.3, >99
O=CCC(=O)CCC(=O)O: O=C(O)CCC(=O)C=CO, -4.0, -2.9, >99
O=CC=C(O)CC=C(O)O: O=C(O)CCC(=O)C=CO, -26.2, -26.8, >99
COC(O)=CC(O)CN(C)C: COC(=O)CC(O)CN(C)C, -23.2, -23.4, >99
CS(=O)C(Cc1ccc(Cl)cc1)=C(O)O: CS(=O)C(Cc1ccc(Cl)cc1)C(=O)O, -14.7, -14.9, >99
CC(C)C=C(O)OCS(C)=O: CC(C)CC(=O)OCS(C)=O, -20.6, -21.0, >99
C=C(O)OC1CCN(Cc2ccccc2)C(=O)C1: CC(=O)OC1CCN(Cc2ccccc2)C(=O)C1, -27.6, -27.7, >99
CC(=O)OC1C=C(O)N(Cc2ccccc2)CC1: CC(=O)OC1CCN(Cc2ccccc2)C(=O)C1, -23.1, -22.7, >99
C=C(O)OC1C=C(O)N(Cc2ccccc2)CC1: CC(=O)OC1CCN(Cc2ccccc2)C(=O)C1, -51.1, -51.4, >99
CSC=C(O)C=[N+]=[N-]: CSCC(=O)C=[N+]=[N-], -11.0, -11.3, >99
O=[N+]([O-])N1CC(O)C=C1O: O=C1CC(O)CN1[N+](=O)[O-], -12.6, -13.2, >99
N=C(O)c1cocc1C(=N)O: NC(=O)c1cocc1C(N)=O, -24.5, -25.1, >99
N=C(O)c1cocc1C(N)=O: NC(=O)c1cocc1C(N)=O, -12.0, -12.3, >99